## Conformers (computed, isolated molecules, atoms numbered as in the SMILES, hydrogens last, ±0.4 kJ/mol)

### COC[C@](O)(CCl)OC

conformer: shape, energy above the lowest (kJ/mol)
- 1: C1-O2-C3-C4 -94°; O2-C3-C4-O5 -44°; C3-C4-O5-H15 36°; C3-C4-C6-Cl7 -65°; C3-C4-O8-C9 180°; hydrogen bond O5-H···O2 2.08 Å, 0.0
- 2: C1-O2-C3-C4 -178°; O2-C3-C4-O5 50°; C3-C4-O5-H15 -30°; C3-C4-C6-Cl7 -66°; C3-C4-O8-C9 178°; hydrogen bond O5-H···O2 2.10 Å, 2.0
- 3: C1-O2-C3-C4 88°; O2-C3-C4-O5 172°; C3-C4-O5-H15 -166°; C3-C4-C6-Cl7 168°; C3-C4-O8-C9 -68°, 5.9
- 4: C1-O2-C3-C4 -91°; O2-C3-C4-O5 -42°; C3-C4-O5-H15 31°; C3-C4-C6-Cl7 59°; C3-C4-O8-C9 -171°; hydrogen bond O5-H···O2 2.06 Å, 6.8
- 5: C1-O2-C3-C4 175°; O2-C3-C4-O5 -44°; C3-C4-O5-H15 35°; C3-C4-C6-Cl7 61°; C3-C4-O8-C9 -169°; hydrogen bond O5-H···O2 2.04 Å, 7.4

### [N-]=[N+]=NC(=O)CC(=O)NCCN

- 1: N2-N3-C4-O5 -1°; N3-C4-C6-C7 137°; C4-C6-C7-O8 -116°; C6-C7-N9-C10 -169°; C7-N9-C10-C11 84°, 0.0
- 2: N2-N3-C4-O5 1°; N3-C4-C6-C7 -137°; C4-C6-C7-O8 142°; C6-C7-N9-C10 178°; C7-N9-C10-C11 -83°; hydrogen bond N9-H···O5 2.03 Å, 1.1
- 3: N2-N3-C4-O5 -1°; N3-C4-C6-C7 167°; C4-C6-C7-O8 -173°; C6-C7-N9-C10 179°; C7-N9-C10-C11 -82°; hydrogen bond N9-H···O5 1.95 Å, 2.0
- 4: N2-N3-C4-O5 -5°; N3-C4-C6-C7 -67°; C4-C6-C7-O8 -30°; C6-C7-N9-C10 175°; C7-N9-C10-C11 157°, 5.0

### CC(=O)c1nnc(COc2cnncn2)[nH]1

- 1: C1-C2-C4-N5 -2°; N6-C7-C8-O9 -107°; C7-C8-O9-C10 -81°; C8-O9-C10-C11 -173°; hydrogen bond N16-H···N15 2.28 Å, 0.0
- 2: C1-C2-C4-N5 2°; N6-C7-C8-O9 -108°; C7-C8-O9-C10 -82°; C8-O9-C10-C11 -173°; hydrogen bond N16-H···N15 2.28 Å, 0.2
- 3: C1-C2-C4-N5 1°; N6-C7-C8-O9 140°; C7-C8-O9-C10 180°; C8-O9-C10-C11 180°, 9.2

### COC[C@H]1C[C@H]1C1CCC1

- 1: C1-O2-C3-C4 -178°; O2-C3-C4-C5 -150°; C5-C6-C7-C8 -94°, 0.0
- 2: C1-O2-C3-C4 179°; O2-C3-C4-C5 84°; C5-C6-C7-C8 156°, 3.2
- 3: C1-O2-C3-C4 -178°; O2-C3-C4-C5 -143°; C5-C6-C7-C8 20°, 3.9
- 4: C1-O2-C3-C4 70°; O2-C3-C4-C5 -171°; C5-C6-C7-C8 175°, 4.2

### COC[C@H]1C[C@@H]1C1CCC1

- 1: C1-O2-C3-C4 -179°; O2-C3-C4-C5 -152°; C5-C6-C7-C8 -162°, 0.0
- 2: C1-O2-C3-C4 67°; O2-C3-C4-C5 -164°; C5-C6-C7-C8 -166°, 0.5
- 3: C1-O2-C3-C4 178°; O2-C3-C4-C5 84°; C5-C6-C7-C8 -163°, 0.9
- 4: C1-O2-C3-C4 -180°; O2-C3-C4-C5 -153°; C5-C6-C7-C8 -37°, 1.3
- 5: C1-O2-C3-C4 -180°; O2-C3-C4-C5 -151°; C5-C6-C7-C8 71°, 2.0

### N#C[C@H]1CC[C@H](N)C[C@H]1NC(N)=O

- 1: C5-C6-N7-H20 61°; C8-C9-N10-C11 -165°; C9-N10-C11-N12 -169°; N10-C11-N12-H26 -29°; C2 on C3 axial; N7 on C6 axial; N10 on C9 equatorial, 0.0
- 2: C5-C6-N7-H20 176°; C8-C9-N10-C11 -164°; C9-N10-C11-N12 -169°; N10-C11-N12-H26 -167°; C2 on C3 axial; N7 on C6 axial; N10 on C9 equatorial, 6.0
- 3: C5-C6-N7-H20 61°; C8-C9-N10-C11 -165°; C9-N10-C11-N12 -170°; N10-C11-N12-H26 -167°; C2 on C3 axial; N7 on C6 axial; N10 on C9 equatorial, 6.0
- 4: C5-C6-N7-H20 -66°; C8-C9-N10-C11 -163°; C9-N10-C11-N12 -171°; N10-C11-N12-H26 27°; C2 on C3 axial; N7 on C6 axial; N10 on C9 equatorial, 7.6
- 5: C5-C6-N7-H20 61°; C8-C9-N10-C11 -159°; C9-N10-C11-N12 175°; N10-C11-N12-H26 166°; C2 on C3 axial; N7 on C6 axial; N10 on C9 equatorial, 8.3